Bond dissociation enthalpies, calculated (gas phase, 298.15 K, machine-learned potential, ±0.02 eV)

**CN(C)C1(CSc2ccncn2)C(F)CCC1C(N)=O**

bond	radicals formed	bond dissociation enthalpy (eV)
C-H	CN(C)C1(CSc2[c]cncn2)C(F)CCC1C(N)=O + hydrogen atom, [H]	4.967
N-H	CN(C)C1(CSc2ccncn2)C(F)CCC1C([NH])=O + hydrogen atom, [H]	4.883
C-F	CN(C)C1(CSc2ccncn2)[CH]CCC1C(N)=O + fluorine atom, [F]	4.769
C-H	CN(C)C1(CSc2ccn[c]n2)C(F)CCC1C(N)=O + hydrogen atom, [H]	4.722
C-H	CN(C)C1(CSc2c[c]ncn2)C(F)CCC1C(N)=O + hydrogen atom, [H]	4.659
C-N	CN(C)C1(CSc2ccncn2)C(F)CCC1[C]=O + amino radical, [NH2]	4.297
C-H	CN(C)C1(CSc2ccncn2)C(F)[CH]CC1C(N)=O + hydrogen atom, [H]	4.223
C-H	CN(C)C1(CSc2ccncn2)[C](F)CCC1C(N)=O + hydrogen atom, [H]	4.213
C-H	CN(C)C1(CSc2ccncn2)C(F)C[CH]C1C(N)=O + hydrogen atom, [H]	4.182
C-H	[CH2]N(C)C1(CSc2ccncn2)C(F)CCC1C(N)=O + hydrogen atom, [H]	3.995
C-H	CN(C)C1([CH]Sc2ccncn2)C(F)CCC1C(N)=O + hydrogen atom, [H]	3.957
C-H	CN(C)C1(CSc2ccncn2)[C](C(N)=O)CCC1F + hydrogen atom, [H]	3.793
C-S	CN(C)C1(C[S])C(F)CCC1C(N)=O + [c]1ccncn1	3.637
C-C	CN(C)C1(CSc2ccncn2)[CH]CCC1F + N[C]=O	3.611
C-N	methyl radical, [CH3] + C[N]C1(CSc2ccncn2)C(F)CCC1C(N)=O	3.271
C-S	[CH2]C1(N(C)C)C(F)CCC1C(N)=O + [S]c1ccncn1	3.244
C-N	C[N]C + NC(=O)C1CCC(F)[C]1CSc1ccncn1	2.890
C-C	CN(C)[C]1C(F)CCC1C(N)=O + [CH2]Sc1ccncn1	2.836

**O=C(O)c1cc(Br)on1**

bond	radicals formed	bond dissociation enthalpy (eV)
C-H	O=C(O)c1[c]c(Br)on1 + hydrogen atom, [H]	5.374
O-H	[O]C(=O)c1cc(Br)on1 + hydrogen atom, [H]	4.848
C-O	O=[C]c1cc(Br)on1 + hydroxyl radical, [OH]	4.758
C-C	O=[C]O + Brc1c[c]no1	4.600
C-Br	O=C(O)c1c[c]on1 + bromine atom, [Br]	3.673

**CC(C)N1CCOC(c2ccccc2)C1**

bond	radicals formed	bond dissociation enthalpy (eV)
C-H	CC(C)N1CCOC(c2cc[c]cc2)C1 + hydrogen atom, [H]	4.889
C-H	CC(C)N1CCOC(c2c[c]ccc2)C1 + hydrogen atom, [H]	4.874
C-H	CC(C)N1CCOC(c2[c]cccc2)C1 + hydrogen atom, [H]	4.871
C-C	CC(C)N1C[CH]OCC1 + phenyl radical, [c]1ccccc1	4.402
C-H	[CH2]C(C)N1CCOC(c2ccccc2)C1 + hydrogen atom, [H]	4.393
C-H	CC(C)N1C[CH]OC(c2ccccc2)C1 + hydrogen atom, [H]	4.215
C-H	CC(C)N1[CH]C(c2ccccc2)OCC1 + hydrogen atom, [H]	4.004
C-H	C[C](C)N1CCOC(c2ccccc2)C1 + hydrogen atom, [H]	3.996
C-H	CC(C)N1[CH]COC(c2ccccc2)C1 + hydrogen atom, [H]	3.988
C-H	CC(C)N1CCO[C](c2ccccc2)C1 + hydrogen atom, [H]	3.749
C-C	methyl radical, [CH3] + C[CH]N1CCOC(c2ccccc2)C1	3.530
C-N	isopropyl radical, C[CH]C + c1ccc(C2C[N]CCO2)cc1	3.405

**CCc1csc(C(=O)OC)n1**

bond	radicals formed	bond dissociation enthalpy (eV)
C-H	CCc1[c]sc(C(=O)OC)n1 + hydrogen atom, [H]	5.127
C-C	ethyl radical, [CH2]C + COC(=O)c1n[c]cs1	4.609
C-C	CCc1cs[c]n1 + CO[C]=O	4.491
C-H	[CH2]Cc1csc(C(=O)OC)n1 + hydrogen atom, [H]	4.427
C-O	CCc1csc([C]=O)n1 + methoxy radical, C[O]	4.323
C-H	[CH2]OC(=O)c1nc(CC)cs1 + hydrogen atom, [H]	4.307
C-O	CCc1csc(C([O])=O)n1 + methyl radical, [CH3]	3.856
C-H	C[CH]c1csc(C(=O)OC)n1 + hydrogen atom, [H]	3.838
C-C	methyl radical, [CH3] + [CH2]c1csc(C(=O)OC)n1	3.444